Reaction enthalpies from bond strengths (calculated, isolated molecules, 298.15 K, bond dissociation enthalpies in kJ/mol, from a machine-learned potential, ±3 kJ/mol)

CC(C)(C)c1cccc(C(=O)NCO)c1 + chlorine, ClCl → CC(C)(C)Cl + O=C(NCO)c1cccc(Cl)c1; broken C-C in CC(C)(C)c1cccc(C(=O)NCO)c1 414.3, Cl-Cl in chlorine, ClCl 242.0; formed C-Cl in CC(C)(C)Cl 357.3, C-Cl in O=C(NCO)c1cccc(Cl)c1 404.2; ΔH 656.3 - 761.5 = -105.2 kJ/mol

Cc1ccc2ccc(C(C)(C)C)nc2c1 + water, O → Cc1ccc2ccc(O)nc2c1 + isobutane, CC(C)C; broken C-C in Cc1ccc2ccc(C(C)(C)C)nc2c1 396.1, O-H in water, O 496.4; formed C-O in Cc1ccc2ccc(O)nc2c1 480.7, C-H in isobutane, CC(C)C 404.9; ΔH 892.5 - 885.6 = 6.9 kJ/mol

COC(=N)CCl + chloromethane, CCl → dimethyl ether, COC + N=C(Cl)CCl; broken O-C in COC(=N)CCl 421.5, C-Cl in chloromethane, CCl 349.7; formed O-C in dimethyl ether, COC 349.5, C-Cl in N=C(Cl)CCl 362.2; ΔH 771.2 - 711.7 = 59.5 kJ/mol